Computed bond strengths (isolated molecules, 298.15 K, some bonds left out, from a machine-learned potential, ±0.5 kcal/mol):

**N#CCN=CCC1CC1**

| bond | radicals formed | bond dissociation enthalpy (kcal/mol) |
| --- | --- | --- |
| C-N | [CH2]C#N + [N]=CCC1CC1 | 65.0 |
| C-H | N#C[CH]N=CCC1CC1 + [H] | 83.5 |
| C-H | N#CCN=C[CH]C1CC1 + [H] | 84.8 |
| C-C | [CH2]C=NCC#N + [CH]1CC1 | 88.1 |
| C-C | [CH]=NCC#N + [CH2]C1CC1 | 89.2 |
| C-H | N#CCN=[C]CC1CC1 + [H] | 97.8 |
| C-C | [C]#N + [CH2]N=CCC1CC1 | 106.1 |
| C-H | N#CCN=CC[C]1CC1 + [H] | 106.8 |
| C-H | N#CCN=CCC1[CH]C1 + [H] | 108.9 |

**c1onc2c1CCN2**

| bond | radicals formed | bond dissociation enthalpy (kcal/mol) |
| --- | --- | --- |
| C-H | [CH]1CNc2nocc21 + [H] | 87.3 |
| N-H | c1onc2c1CC[N]2 + [H] | 89.5 |
| C-H | [CH]1Cc2conc2N1 + [H] | 92.1 |
| C-H | [c]1onc2c1CCN2 + [H] | 117.8 |

**C=C(C)C1=CCCC1F**

| bond | radicals formed | bond dissociation enthalpy (kcal/mol) |
| --- | --- | --- |
| C-H | C=C(C)C1=C[CH]CC1F + [H] | 80.9 |
| C-H | C=C(C)C1=CCC[C]1F + [H] | 89.9 |
| C-H | [CH2]C(=C)C1=CCCC1F + [H] | 90.4 |
| C-C | C=[C]C1=CCCC1F + [CH3] | 93.1 |
| C-H | C=C(C)C1=CC[CH]C1F + [H] | 98.3 |
| C-F | C=C(C)C1=CCC[CH]1 + [F] | 102.3 |
| C-H | [CH]=C(C)C1=CCCC1F + [H] | 112.5 |
| C-H | C=C(C)C1=[C]CCC1F + [H] | 113.6 |
| C-C | C=[C]C + FC1[C]=CCC1 | 118.6 |

**CC(=O)NC=CCOO**

| bond | radicals formed | bond dissociation enthalpy (kcal/mol) |
| --- | --- | --- |
| O-O | CC(=O)NC=CC[O] + [OH] | 43.1 |
| C-O | [CH2]C=CNC(C)=O + [O]O | 54.4 |
| C-N | C[C]=O + [NH]C=CCOO | 84.2 |
| O-H | CC(=O)NC=CCO[O] + [H] | 85.0 |
| C-C | [CH3] + O=[C]NC=CCOO | 89.9 |
| N-H | CC(=O)[N]C=CCOO + [H] | 96.8 |
| C-H | [CH2]C(=O)NC=CCOO + [H] | 98.4 |
| C-H | CC(=O)N[C]=CCOO + [H] | 109.5 |
| C-H | CC(=O)NC=[C]COO + [H] | 112.0 |
| C-N | CC([NH])=O + [CH]=CCOO | 112.1 |